## Dissociation curves (computed, isolated molecules, molecules kept rigid in the shapes that they have in contact, zero with the same shapes far apart, from a machine-learned potential, ±0.1 kcal/mol)

### [SiH3]CCCl and ClC(Cl)Cl (chloroform), Cl···Cl

distance (Å): energy (kcal/mol)
3.56: -2.6
3.76: -4.2
3.96: -4.6
4.16: -4.4
4.36: -3.9
4.66: -3.1
4.96: -2.4
5.46: -1.4
5.96: -0.9
6.96: -0.4
7.96: -0.2
9.96: 0.0

### N/C=C/CC=O and Fc1ccccc1 (fluorobenzene), C···C

2.97: -2.4
3.17: -4.4
3.37: -4.8
3.57: -4.6
3.77: -4.1
4.07: -3.2
4.37: -2.4
4.87: -1.5
5.37: -0.9
6.37: -0.4
7.37: -0.2
9.37: -0.1

### O=C[C@@H]1CO1 and CC(=O)O (acetic acid), O···H

1.39: -2.2
1.59: -8.7
1.79: -10.0
1.99: -9.3
2.19: -8.0
2.49: -5.9
2.79: -4.3
3.29: -2.5
3.79: -1.5
4.79: -0.7
5.79: -0.3
7.79: -0.1

### S=CC[C@@H]1CO1 and c1cnc[nH]1, O···H

1.57: -2.0
1.77: -5.9
1.97: -6.7
2.17: -6.3
2.37: -5.4
2.67: -4.0
2.97: -2.9
3.47: -1.6
3.97: -0.9
4.97: -0.3
5.97: -0.1
7.97: 0.0

### CC(C)Br and C1CCOC1 (tetrahydrofuran), Br···C

3.40: -2.9
3.60: -4.4
3.80: -4.7
4.00: -4.5
4.20: -4.0
4.50: -3.2
4.80: -2.4
5.30: -1.5
5.80: -1.0
6.80: -0.4
7.80: -0.2
9.80: -0.1

### C=NC(=O)CN and c1ccsc1 (thiophene), C···S

3.29: -4.4
3.49: -6.3
3.69: -6.7
3.89: -6.5
4.09: -5.9
4.39: -4.8
4.69: -3.7
5.19: -2.4
5.69: -1.5
6.69: -0.6
7.69: -0.3
9.69: -0.1